Deprotonation enthalpies, computed (gas phase, 298.15 K, ±0.02 eV)

CSCC(N)CN(C)C

ion formed	atom	deprotonation enthalpy (eV)
CSCC([NH-])CN(C)C	N	16.809

ON=Cc1cccs1

ion formed	atom	deprotonation enthalpy (eV)
[O-]N=Cc1cccs1	O	15.109

CNC[N+](=O)[O-]

ion formed	atom	deprotonation enthalpy (eV)
CN[CH-][N+](=O)[O-]	C	15.491

Cc1cc(CO)no1

ion formed	atom	deprotonation enthalpy (eV)
Cc1cc(C[O-])no1	O	15.959